# Computed bond lengths and angles (isolated molecules, atoms numbered as in the SMILES, hydrogens last)

## C=C(C)/C(=C\S)C1CC1

bond	length (Å)
C1=C2	1.337
C2-C3	1.502
C2-C4	1.485
C4=C5	1.342
C5-S6	1.751
C4-C7	1.491
C7-C8	1.500
C8-C9	1.502
C9-C7	1.510

angle	value (degrees)
C1-C2-C3	121.9
C1-C2-C4	121.1
C3-C2-C4	117.0
C2-C4-C5	123.6
C2-C4-C7	115.4
C5-C4-C7	121.0
C4-C5-S6	129.7
C4-C7-C8	122.7
C4-C7-C9	120.3
C8-C7-C9	59.9
C7-C8-C9	60.4
C8-C9-C7	59.7

## C=C(C)/C(=C/[Si](C)(C)C)C1CC1

bond	length (Å)
C1=C2	1.342
C2-C3	1.503
C2-C4	1.481
C4=C5	1.351
C5-Si6	1.869
Si6-C7	1.872
Si6-C8	1.872
Si6-C9	1.869
C4-C10	1.496
C10-C11	1.503
C11-C12	1.500
C12-C10	1.506

angle	value (degrees)
C1-C2-C3	119.7
C1-C2-C4	121.6
C3-C2-C4	118.7
C2-C4-C5	120.8
C2-C4-C10	116.8
C5-C4-C10	122.3
C4-C5-Si6	132.4
C5-Si6-C7	112.4
C5-Si6-C8	104.2
C5-Si6-C9	113.8
C7-Si6-C8	107.4
C7-Si6-C9	110.6
C8-Si6-C9	107.9
C4-C10-C11	121.1

## C=C(C)/C(=C/c1ccc(N)cc1)C1CC1

bond	length (Å)
C1=C2	1.343
C2-C3	1.504
C2-C4	1.477
C4=C5	1.353
C5-C6	1.466
C6:C7	1.399
C7:C8	1.386
C8:C9	1.396
C9-N10	1.396
C9:C11	1.397
C11:C12	1.386
C4-C13	1.493
C13-C14	1.508
C14-C15	1.499
C12:C6	1.399
C15-C13	1.502

angle	value (degrees)
C1-C2-C3	119.5
C1-C2-C4	121.5
C3-C2-C4	119.0
C2-C4-C5	119.6
C2-C4-C13	117.3
C5-C4-C13	123.0
C4-C5-C6	129.1
C5-C6-C7	119.0
C5-C6-C12	123.7
C7-C6-C12	117.3
C6-C7-C8	121.8
C7-C8-C9	120.3
C8-C9-N10	120.7
C8-C9-C11	118.5

## C=C(C)/C(=C/c1ccc(OC)cc1)C1CC1

bond	length (Å)
C1=C2	1.338
C2-C3	1.503
C2-C4	1.485
C4=C5	1.347
C5-C6	1.467
C6:C7	1.395
C7:C8	1.393
C8:C9	1.391
C9-O10	1.360
O10-C11	1.414
C9:C12	1.396
C12:C13	1.382
C4-C14	1.494
C14-C15	1.501
C15-C16	1.503
C13:C6	1.403
C16-C14	1.507

angle	value (degrees)
C1-C2-C3	121.7
C1-C2-C4	121.9
C3-C2-C4	116.4
C2-C4-C5	119.6
C2-C4-C14	115.8
C5-C4-C14	124.6
C4-C5-C6	129.1
C5-C6-C7	118.6
C5-C6-C13	124.0
C7-C6-C13	117.4
C6-C7-C8	122.1
C7-C8-C9	119.3
C8-C9-O10	124.6
C8-C9-C12	119.6

## C=C(C)/C=C(/C(=C)C)C1CC1

bond	length (Å)
C1=C2	1.338
C2-C3	1.503
C2-C4	1.470
C4=C5	1.352
C5-C6	1.478
C6=C7	1.342
C6-C8	1.504
C5-C9	1.493
C9-C10	1.509
C10-C11	1.500
C11-C9	1.500

angle	value (degrees)
C1-C2-C3	121.6
C1-C2-C4	123.0
C3-C2-C4	115.3
C2-C4-C5	128.9
C4-C5-C6	119.6
C4-C5-C9	122.9
C6-C5-C9	117.4
C5-C6-C7	121.4
C5-C6-C8	119.0
C7-C6-C8	119.6
C5-C9-C10	119.3
C5-C9-C11	121.0
C10-C9-C11	59.8
C9-C10-C11	59.8

## C=C(C)/C=C(\C(=C)C)C1CC1

bond	length (Å)
C1=C2	1.344
C2-C3	1.503
C2-C4	1.466
C4=C5	1.347
C5-C6	1.483
C6=C7	1.336
C6-C8	1.502
C5-C9	1.498
C9-C10	1.503
C10-C11	1.506
C11-C9	1.500

angle	value (degrees)
C1-C2-C3	119.9
C1-C2-C4	117.6
C3-C2-C4	122.4
C2-C4-C5	131.1
C4-C5-C6	126.4
C4-C5-C9	119.6
C6-C5-C9	114.0
C5-C6-C7	121.0
C5-C6-C8	116.8
C7-C6-C8	122.1
C5-C9-C10	119.4
C5-C9-C11	121.0
C10-C9-C11	60.2
C9-C10-C11	59.8